Reaction thermochemistry (computed, isolated molecules, 298.15 K, from a machine-learned potential, ±3 kJ/mol):

reaction: type; heat of reaction (kJ/mol); ΔG (kJ/mol)
- C=Cc1cnc(F)cn1 + bromine (BrBr) -> Fc1cnc(C(Br)CBr)cn1: addition of bromine to the C=C bond; -108; -61
- C=Cc1cnc(F)cn1 + hydrogen bromide (Br) -> Fc1cnc(CCBr)cn1: addition of hydrogen bromide to the C=C bond; -64; -20
- C=Cc1cnc(F)cn1 + hydrogen chloride (Cl) -> Fc1cnc(CCCl)cn1: addition of hydrogen chloride to the C=C bond; -55; -11
- CC(=O)c1cnccn1 + methylamine (CN) -> CN=C(C)c1cnccn1 + water (O): imine formation with methylamine; -8; -4
- CC(=O)c1cnccn1 + methane (C) -> ethane (CC) + O=Cc1cnccn1: exchange of groups with methane; 43; 40
- CC(=O)c1cnccn1 + nitric acid (O[N+](=O)[O-]) -> CC(=O)c1cnc([N+](=O)[O-])cn1 + water (O): nitration of the aromatic ring with nitric acid; -106; -101
- CC(=O)c1cnccn1 + hydroxylamine (NO) -> CC(=NO)c1cnccn1 + water (O): oxime formation; -49; -43
- CCc1cnc(F)cn1 + nitric acid (O[N+](=O)[O-]) -> CCc1cnc(F)c([N+](=O)[O-])n1 + water (O): nitration of the aromatic ring with nitric acid; -91; -86
- CCc1cnc(F)cn1 + chlorine (ClCl) -> CCc1cnc(F)c(Cl)n1 + hydrogen chloride (Cl): chlorination of the aromatic ring; -118; -116
- CCc1cnc(F)cn1 + chlorine (ClCl) -> CC(Cl)c1cnc(F)cn1 + hydrogen chloride (Cl): chlorination of a saturated carbon; -120; -116
- CCc1cnc(N)cn1 + chlorine (ClCl) -> Nc1cnc(CCCl)cn1 + hydrogen chloride (Cl): chlorination of a saturated carbon; -122; -119
- CCc1cnc(N)cn1 + nitric acid (O[N+](=O)[O-]) -> CCc1ncc(N)nc1[N+](=O)[O-] + water (O): nitration of the aromatic ring with nitric acid; -112; -106
- CCc1cnc(N)cn1 + nitric acid (O[N+](=O)[O-]) -> CCc1cnc(N)c([N+](=O)[O-])n1 + water (O): nitration of the aromatic ring with nitric acid; -127; -121
- CCc1cnc(S)cn1 + chlorine (ClCl) -> CCc1ncc(S)nc1Cl + hydrogen chloride (Cl): chlorination of the aromatic ring; -126; -123
- CCc1cnc(S)cn1 + chlorine (ClCl) -> Sc1cnc(CCCl)cn1 + hydrogen chloride (Cl): chlorination of a saturated carbon; -120; -117
- CCc1cnc(S)cn1 + nitric acid (O[N+](=O)[O-]) -> CCc1ncc(S)nc1[N+](=O)[O-] + water (O): nitration of the aromatic ring with nitric acid; -106; -100